# Geometry and vibrations (computed, gas phase, Å, at the energy minimum)

## CO[C@H]1[C@H](CCO)C[C@@H]([N+](=O)[O-])C[C@H]2CCC[C@H]21, C13H23NO4

41
C13H23NO4
H -0.0467 -3.9569 0.2229
H -0.7019 -1.2587 1.1241
C -0.2485 1.4008 0.6093
H -0.9403 2.7418 3.5612
H 1.1257 0.2152 1.7302
H 1.1184 -2.5310 1.8694
H 1.4556 -2.3138 -1.8619
C 2.7373 1.4033 0.2353
C 1.1662 -2.2645 0.8137
H 2.1730 -1.9021 0.6009
H 0.0349 -3.3155 -2.1744
O -0.4377 1.9259 3.5206
H 0.6418 -0.0600 -2.2539
N -1.6850 1.4496 -2.9473
C -1.2533 0.7636 -1.6783
H -0.7131 -0.0048 3.0561
H -2.2040 0.8373 3.4490
C 0.8402 -3.4216 -0.1250
H 0.3401 2.1232 -1.3368
O 1.8375 0.3989 -0.1793
H -1.3702 -1.8803 -0.8885
H 1.6517 -4.1418 -0.2142
C 0.7364 0.2232 0.7018
O -2.8851 1.5488 -3.1604
C -0.5729 1.8239 -0.8229
H -2.1211 0.3743 1.0520
C -1.2530 0.9306 2.9184
H 0.2644 2.2556 1.0567
C -1.5149 1.1953 1.4432
H -0.7512 -0.8636 -2.9681
H -2.1305 2.0962 1.3534
C -0.3654 -0.4165 -2.0485
C 0.1515 -1.1614 0.4510
H 3.0839 1.2204 1.2568
C -0.3442 -1.5110 -0.9889
C 0.5281 -2.6949 -1.4266
H -1.2248 2.7004 -0.7750
O -0.8060 1.8708 -3.6829
H 2.2910 2.4002 0.1914
H -2.1917 0.4294 -1.2404
H 3.5842 1.3699 -0.4444

Vibrational wavenumbers, cm⁻¹: 17, 21, 53, 72, 83, 88, 130, 140, 162, 176, 195, 219, 230, 267, 271, 286, 302, 326, 360, 379, 409, 426, 476, 527, 538, 575, 576, 616, 700, 728, 735, 794, 818, 870, 876, 887, 898, 923, 924, 942, 954, 979, 993, 1020, 1027, 1038, 1058, 1064, 1098, 1106, 1118, 1130, 1148, 1151, 1168, 1183, 1188, 1210, 1212, 1232, 1239, 1260, 1263, 1284, 1296, 1315, 1320, 1323, 1341, 1347, 1351, 1364, 1368, 1382, 1383, 1384, 1397, 1402, 1404, 1414, 1423, 1424, 1430, 1481, 1482, 1491, 1491, 1497, 1501, 1503, 1514, 1519, 1522, 1606, 2965, 3001, 3002, 3014, 3031, 3032, 3033, 3037, 3040, 3044, 3050, 3056, 3061, 3067, 3096, 3097, 3098, 3103, 3108, 3111, 3125, 3136, 3839
Zero-point energy: 951 kJ/mol
Entropy at 298.15 K (vibrations below 60 cm^-1 counted as 60): 570.6 J/(mol K)
Rotational constants (GHz): 0.443, 0.355, 0.263

## CO[C@H]1[C@H](CN)C[C@](/N=N/c2ccncn2)(C(F)(F)F)[C@H]1F, C12H15F4N5O

37
C12H15F4N5O
H 2.3676 -2.5066 2.8001
C -1.9780 -1.6468 2.1186
C 2.2845 -1.4293 2.9697
F -0.2137 -2.1165 -2.8303
H -1.3649 -2.2376 -0.4023
H 2.5085 -1.2114 4.0091
C -1.5168 4.2548 -2.8913
C 0.7364 4.2114 -3.0612
N -0.5796 1.2261 -1.3316
N -0.4057 4.8601 -3.3063
F 1.4824 0.5954 0.5670
C -1.1376 -1.1821 -0.2423
O 0.9646 -0.9798 2.7279
C 0.2190 -0.8471 -0.8907
H -2.9791 -1.4619 1.7259
N -1.9779 -1.3046 3.5348
H 0.5401 -2.4484 1.3500
F 1.8502 -1.6650 -2.4106
H 1.6463 4.6975 -3.3869
H 2.1901 -1.1978 0.0573
N 0.2803 0.4013 -1.6743
C 0.4808 -1.3548 1.4692
C 0.6729 -1.9375 -1.8517
C 1.2335 -0.7333 0.2878
H -2.4486 4.7679 -3.0845
H -1.9317 -0.5873 -0.6841
H -1.0186 0.1610 1.4385
H 3.0040 -0.9078 2.3352
N -1.6067 3.0881 -2.2515
H 1.6921 2.4528 -2.2249
C 0.7740 2.9813 -2.4254
H -1.8026 -2.7227 2.0209
C -0.4561 2.4630 -2.0442
F 0.8054 -3.1070 -1.2058
H -1.0262 -1.2967 3.8784
C -0.9602 -0.9148 1.2518
H -2.3285 -0.3638 3.6578

Vibrational wavenumbers, cm⁻¹: 22, 26, 41, 62, 71, 80, 94, 105, 120, 141, 160, 182, 190, 221, 245, 260, 271, 272, 304, 317, 342, 356, 380, 384, 393, 439, 462, 525, 551, 558, 570, 590, 623, 676, 705, 724, 750, 794, 811, 841, 855, 869, 902, 921, 932, 981, 986, 1006, 1021, 1022, 1038, 1079, 1088, 1091, 1117, 1128, 1156, 1160, 1176, 1184, 1187, 1204, 1208, 1219, 1237, 1244, 1263, 1269, 1287, 1318, 1320, 1328, 1343, 1369, 1377, 1398, 1407, 1415, 1419, 1425, 1480, 1485, 1497, 1500, 1504, 1518, 1589, 1615, 1617, 1678, 2958, 3008, 3016, 3049, 3064, 3074, 3076, 3110, 3142, 3149, 3186, 3200, 3236, 3505, 3586
Zero-point energy: 744 kJ/mol
Entropy at 298.15 K (vibrations below 60 cm^-1 counted as 60): 623.5 J/(mol K)
Rotational constants (GHz): 0.393, 0.179, 0.156

## CO[C@H]1[C@@H](CSc2ccccc2)C[C@H](S(C)(=O)=O)[C@@H]1[N+](=O)[O-], C14H19NO5S2

41
C14H19NO5S2
C 3.7777 2.9676 -0.9775
H -3.0826 -0.9423 -0.0794
C 0.0553 -0.0892 0.3566
H 2.5851 0.4832 -0.0118
H 3.5280 2.3263 -3.0132
H -3.3757 -2.6910 2.4033
S -2.0072 -3.5912 0.6872
C -3.5425 -3.2247 1.4763
C -1.2172 -2.0780 0.1455
S -0.7762 3.0197 -0.7541
H 3.7025 3.6115 1.0694
C -0.2288 -1.4164 1.0962
C 0.9895 2.9192 -0.8464
O 0.0515 -0.9336 3.3384
C 3.0297 2.5922 -2.0915
H 4.8566 2.9894 -1.0316
H -0.5822 -2.4981 -0.6385
O -1.1266 -4.1730 1.6608
N -0.7664 -1.0864 2.4505
H -1.8320 0.8028 0.7351
C 3.1301 3.3184 0.2006
H 1.0645 2.3171 -2.9079
H 0.6607 -2.0059 1.2849
C -2.0720 -0.9625 -0.4797
C 1.7395 3.2854 0.2708
H 1.2299 3.5479 1.1878
H 0.5397 0.6475 1.0042
C -1.3321 0.3490 -0.1207
C 1.6427 2.5798 -2.0328
O 0.8551 -0.3709 -0.7642
H -4.1811 -2.6693 0.7964
H -2.1383 -1.1062 -1.5567
O -1.9761 -0.9297 2.5693
H 2.7584 -0.6269 -1.3889
H -2.3293 1.5077 -1.6254
C 2.2373 -0.4529 -0.4530
C -1.3148 1.3614 -1.2538
H 2.4481 -1.2772 0.2324
H -3.9702 -4.2086 1.6593
O -2.3292 -4.3032 -0.5162
H -0.7012 1.0108 -2.0814

Vibrational wavenumbers, cm⁻¹: 11, 21, 38, 51, 60, 68, 82, 98, 117, 134, 149, 162, 174, 204, 213, 226, 234, 257, 271, 291, 319, 332, 367, 403, 409, 416, 422, 425, 498, 504, 515, 538, 602, 623, 654, 703, 711, 735, 742, 756, 764, 799, 852, 858, 866, 882, 918, 932, 970, 973, 981, 990, 1001, 1006, 1007, 1016, 1028, 1044, 1089, 1095, 1110, 1120, 1147, 1151, 1162, 1173, 1175, 1188, 1197, 1209, 1233, 1252, 1270, 1288, 1297, 1307, 1319, 1331, 1344, 1349, 1356, 1362, 1370, 1391, 1401, 1415, 1456, 1457, 1466, 1473, 1484, 1499, 1502, 1512, 1513, 1611, 1620, 1631, 3017, 3044, 3062, 3063, 3071, 3079, 3080, 3087, 3125, 3132, 3154, 3167, 3168, 3180, 3185, 3194, 3200, 3210, 3210
Zero-point energy: 856 kJ/mol
Entropy at 298.15 K (vibrations below 60 cm^-1 counted as 60): 648.5 J/(mol K)
Rotational constants (GHz): 0.512, 0.137, 0.134

## CO[C@H]1[C@@H](Cc2cccc(F)c2)CC[C@H]1OCc1nc[nH]n1, C16H20FN3O2

42
C16H20FN3O2
H -0.1245 2.4319 -0.6529
C -0.5194 -3.0289 -2.5587
C 1.9843 2.9296 0.3874
C 2.5107 1.6395 -0.1515
H -1.6006 2.8137 1.9615
H -1.8211 3.7306 0.4724
C -2.4000 -0.8676 -0.0582
C -0.2688 2.2060 0.4103
C -1.7903 0.5262 -0.1825
H -0.5135 -3.2132 -3.6238
H 0.3545 0.1145 0.0564
C -1.4436 -2.1459 -2.0116
C -0.4496 0.6871 0.5250
H -3.3449 2.0599 -0.3201
H -0.5534 -2.3960 1.2513
C 0.5768 0.0001 2.5585
H 1.1236 -4.3814 -2.1394
N 2.7874 0.0044 -1.4102
C 0.3500 -3.4341 -0.3855
C 0.3989 -3.6852 -1.7445
C -1.6209 2.7404 0.8761
H 0.2931 -0.4053 3.5267
H -2.1489 -1.6384 -2.6566
N 3.2156 0.7417 0.5947
H 1.1739 0.8993 2.6936
F 1.2357 -4.0555 0.4167
H -3.2136 1.2996 1.2590
N 2.2335 1.2346 -1.3821
H 3.8716 -1.2002 -0.0242
O 0.7995 2.7655 1.1521
H -3.3582 -0.8882 -0.5814
C 3.3655 -0.2731 -0.2301
H -1.6095 0.7262 -1.2431
H 1.1765 -0.7390 2.0191
H 2.7093 -0.5677 -2.2317
C -2.6384 1.6713 0.4120
C -0.5639 -2.5676 0.1841
C -1.4751 -1.9031 -0.6373
O -0.6303 0.2667 1.8650
H -2.5870 -1.0772 0.9945
H 2.7152 3.3711 1.0593
H 1.7998 3.6075 -0.4503

Vibrational wavenumbers, cm⁻¹: 15, 16, 34, 49, 73, 86, 97, 116, 128, 144, 168, 196, 226, 242, 250, 269, 286, 323, 331, 363, 370, 446, 448, 484, 514, 523, 558, 559, 560, 611, 655, 670, 681, 706, 714, 756, 800, 820, 829, 874, 881, 892, 906, 911, 914, 959, 970, 987, 988, 992, 996, 1006, 1018, 1020, 1035, 1084, 1086, 1105, 1109, 1129, 1147, 1164, 1169, 1176, 1178, 1180, 1196, 1199, 1239, 1256, 1273, 1279, 1284, 1291, 1296, 1309, 1312, 1330, 1336, 1341, 1364, 1373, 1387, 1394, 1400, 1436, 1480, 1481, 1483, 1487, 1489, 1493, 1494, 1498, 1511, 1520, 1524, 1551, 1637, 1660, 3002, 3012, 3026, 3034, 3044, 3056, 3060, 3077, 3102, 3103, 3106, 3130, 3134, 3140, 3176, 3195, 3204, 3214, 3268, 3668
Zero-point energy: 917 kJ/mol
Entropy at 298.15 K (vibrations below 60 cm^-1 counted as 60): 603.2 J/(mol K)
Rotational constants (GHz): 0.378, 0.257, 0.196

## CO[C@H]1[C@H](F)C[C@H]([N+](=O)[O-])[C@@]1(C)OC, C8H14FNO4

28
C8H14FNO4
C -1.4319 -0.2436 -1.0089
C -0.0785 1.7319 -0.4810
C -0.0793 -0.6595 -0.4498
H 0.5125 0.2396 3.1793
C -1.3075 1.2596 -1.2657
H 0.6951 -3.0102 -1.2540
H 0.6208 -0.7189 -1.2931
F -1.7224 -0.9197 -2.1884
C -0.1228 -3.0086 -0.5293
N 1.0632 2.0927 -1.3831
O -0.0617 -1.8508 0.2887
C -0.4023 -0.0622 2.6683
H -2.1919 1.7995 -0.9408
H -1.1696 1.4203 -2.3322
O 1.2623 1.3991 -2.3704
H -1.0693 -3.0707 -1.0660
H 1.9524 -0.3872 1.4533
C 1.7591 0.5143 0.8764
H 1.9862 1.3892 1.4836
H -0.0216 -3.8634 0.1323
O -0.6110 0.7078 1.4905
H -0.2388 2.6111 0.1304
O 1.7555 3.0388 -1.0419
H 2.4271 0.5049 0.0162
C 0.3170 0.5382 0.4231
H -0.3711 -1.1269 2.4521
H -1.2496 0.1586 3.3108
H -2.2219 -0.4840 -0.3006

Vibrational wavenumbers, cm⁻¹: 38, 52, 72, 88, 115, 155, 175, 184, 201, 228, 255, 284, 298, 311, 351, 370, 379, 403, 453, 489, 556, 590, 690, 715, 748, 820, 849, 910, 947, 962, 1025, 1050, 1068, 1079, 1104, 1118, 1160, 1176, 1185, 1188, 1201, 1209, 1224, 1249, 1268, 1281, 1326, 1332, 1343, 1346, 1396, 1407, 1419, 1427, 1472, 1475, 1489, 1491, 1502, 1504, 1518, 1520, 1530, 1608, 3011, 3020, 3041, 3052, 3095, 3096, 3107, 3123, 3132, 3142, 3148, 3153, 3155, 3170
Zero-point energy: 603 kJ/mol
Entropy at 298.15 K (vibrations below 60 cm^-1 counted as 60): 501.9 J/(mol K)
Rotational constants (GHz): 0.870, 0.630, 0.491

## CO[C@H]1[C@@H](F)CCN1CNB(O)O, C6H14BFN2O3

27
C6H14BFN2O3
B -1.5232 0.9081 2.3373
C -0.1148 1.4747 -2.4890
N -0.3972 1.4979 1.7010
H 1.4394 1.4459 0.7386
O 0.6163 0.7312 -1.5284
C 1.1661 -2.0927 -0.9875
H 1.3472 0.4040 2.1672
H -0.3378 2.4969 1.6371
C 0.7850 0.7781 1.3056
F -0.4325 -1.5326 -2.7010
C -0.1865 -0.1320 -0.7507
H 0.5832 2.1739 -2.9400
H -3.2193 1.2360 3.2044
O -1.6743 -0.4506 2.4115
H -0.9220 2.0336 -2.0078
H -0.9996 -0.8709 1.8569
C 1.5937 -1.2759 0.2428
H 1.7937 -1.8931 1.1169
H 1.8271 -1.9027 -1.8297
N 0.4418 -0.3987 0.5153
H -0.5325 0.8299 -3.2609
H -1.1761 0.3073 -0.6092
H -1.0197 -2.1148 -0.8820
H 2.4906 -0.6881 0.0258
H 1.1442 -3.1620 -0.7983
C -0.2121 -1.5413 -1.3356
O -2.4807 1.7380 2.8596

Vibrational wavenumbers, cm⁻¹: 40, 60, 77, 86, 109, 135, 153, 189, 216, 239, 267, 322, 365, 393, 425, 447, 494, 502, 572, 600, 668, 682, 703, 767, 826, 855, 894, 938, 975, 1011, 1020, 1062, 1068, 1099, 1132, 1134, 1154, 1159, 1187, 1198, 1206, 1234, 1243, 1265, 1303, 1306, 1322, 1355, 1363, 1376, 1401, 1408, 1419, 1462, 1483, 1498, 1501, 1525, 1525, 1536, 1554, 3002, 3016, 3016, 3046, 3064, 3086, 3089, 3092, 3098, 3145, 3146, 3656, 3665, 3890
Zero-point energy: 595 kJ/mol
Entropy at 298.15 K (vibrations below 60 cm^-1 counted as 60): 487.7 J/(mol K)
Rotational constants (GHz): 1.239, 0.491, 0.452